Enthalpies of isomers, calculated (gas phase, 298.15 K, ±1.3 kJ/mol)

C15H27N7O2:

| isomer | ΔH relative to the lowest isomer listed (kJ/mol) |
| --- | --- |
| N#C[C@]12CNCN[C@H]1CC[C@@H](/C(CC1CNCNC1)=N/O)[C@H]2NO | 56 |
| N#C[C@]12CNCN[C@H]1CC[C@H](/C(CC1CNCNC1)=N\O)[C@H]2NO | 20 |
| N#C[C@]12CNCN[C@H]1CC[C@H](/C(CC1CNCNC1)=N\O)[C@@H]2NO | 7 |
| N#C[C@]12CNCN[C@H]1CC[C@@H](/C(CC1CNCNC1)=N\O)[C@@H]2NO | 0 |

C14H20N6:

| isomer | ΔH relative to the lowest isomer listed (kJ/mol) |
| --- | --- |
| C#C[C@]1(/N=C/c2nnn[nH]2)CNCC[C@@H]2C[C@]21C(C)C | 68 |
| C#C[C@]1(/N=C/c2nnn[nH]2)CNCC[C@H]2C[C@@]21C(C)C | 62 |
| C#C[C@]1(/N=C/c2nnn[nH]2)CNCC[C@H]2C[C@]21C(C)C | 5 |
| C#C[C@]1(/N=C/c2nnn[nH]2)CNCC[C@@H]2C[C@@]21C(C)C | 0 |